Distorted molecules: computed positions (Å) and forces (eV/Å, ±0.009); atoms in the order of the SMILES, hydrogens last

N#Cc1ccc([C@@H]2CCC=C[C@H]2O)cc1

Energy above the relaxed shape: 0.501 eV

{"atoms": ["N", "C", "C", "C", "C", "C", "C", "C", "C", "C", "C", "C", "O", "C", "C", "H", "H", "H", "H", "H", "H", "H", "H", "H", "H", "H", "H", "H"],
 "positions": [[0.027, -6.057, 0.819], [-0.018, -4.925, 0.601], [0.097, -3.487, 0.369], [-0.157, -2.616, 1.427], [-0.115, -1.24, 1.145], [0.088, -0.746, -0.123], [0.139, 0.684, -0.404], [1.181, 1.491, 0.484], [1.312, 2.935, 0.029], [-0.029, 3.531, -0.267], [-1.157, 2.832, -0.357], [-1.216, 1.365, -0.21], [-2.156, 0.896, -1.134], [0.35, -1.647, -1.122], [0.299, -3.021, -0.881], [-0.34, -2.955, 2.406], [-0.266, -0.541, 1.971], [0.4, 0.885, -1.467], [2.162, 0.949, 0.417], [0.85, 1.42, 1.502], [1.854, 3.493, 0.736], [1.92, 2.936, -0.893], [-0.012, 4.612, -0.423], [-2.096, 3.331, -0.569], [-1.563, 1.083, 0.807], [-2.294, -0.056, -0.981], [0.488, -1.311, -2.197], [0.451, -3.742, -1.762]],
 "forces": [[-0.218, -0.457, 0.037], [0.625, 1.097, -0.078], [-1.121, -1.848, 1.733], [0.534, 1.605, -1.288], [-0.514, -0.635, 1.809], [0.768, -0.241, -0.218], [0.792, 2.843, -0.236], [0.416, -1.586, -1.123], [-0.54, -1.403, -1.409], [0.509, 0.761, 0.042], [-0.019, 0.603, -0.065], [-0.011, -0.969, 1.053], [-0.73, -0.853, -0.563], [-0.221, -0.699, -2.411], [0.879, -0.304, -3.346], [-0.169, -0.428, 0.903], [-0.021, -0.233, -0.235], [-0.041, -0.379, 0.534], [-0.761, 0.534, 0.129], [-0.15, 0.111, 0.671], [0.57, 0.844, 0.983], [-0.179, 0.161, 0.204], [-0.323, -0.283, 0.031], [0.055, -0.078, -0.009], [0.071, 0.334, -0.19], [0.109, 0.652, -0.11], [-0.071, -0.299, 1.577], [-0.239, 1.15, 1.574]]}

CC(=O)OCC=C=O

Energy above the relaxed shape: 1.098 eV

{"atoms": ["C", "C", "O", "O", "C", "C", "C", "O", "H", "H", "H", "H", "H", "H"],
 "positions": [[-0.402, -1.476, 1.872], [0.212, -0.414, 0.876], [0.563, 0.677, 1.329], [0.212, -0.964, -0.357], [0.673, 0.09, -1.346], [-0.329, 1.044, -1.582], [-0.329, 2.179, -1.002], [-0.412, 3.22, -0.511], [-0.01, -2.484, 1.71], [-1.433, -1.541, 1.728], [-0.337, -1.216, 2.854], [0.967, -0.595, -2.092], [1.649, 0.479, -0.84], [-1.055, 0.872, -2.479]],
 "forces": [[1.312, -0.243, -2.936], [-1.072, -1.529, 3.45], [-0.23, -1.441, -2.325], [0.526, 2.365, 0.635], [3.533, -2.146, 3.069], [-2.424, -1.452, -4.231], [-0.572, 2.784, 1.126], [0.131, 0.087, 0.138], [0.126, 0.314, -0.082], [-1.755, -0.061, -0.817], [0.913, 1.013, 2.57], [0.078, 0.018, -1.495], [-1.787, -0.276, -1.099], [1.222, 0.565, 1.995]]}

C#C[C@@H](O)/C=C\C(=O)c1ccc([N+](=O)[O-])cc1

Energy above the relaxed shape: 7.841 eV

{"atoms": ["C", "C", "C", "O", "C", "C", "C", "O", "C", "C", "C", "C", "N", "O", "O", "C", "C", "H", "H", "H", "H", "H", "H", "H", "H", "H"],
 "positions": [[-0.463, -3.333, -4.701], [-0.167, -3.261, -3.385], [-0.011, -2.825, -2.128], [0.079, -3.82, -1.141], [1.032, -1.725, -2.091], [1.242, -0.916, -1.146], [0.236, -0.935, 0.359], [-0.35, -1.889, 0.584], [0.034, 0.499, 0.787], [-0.517, 0.4, 1.93], [-0.701, 1.682, 3.008], [-0.174, 2.767, 2.459], [-0.441, 4.097, 2.978], [-0.223, 5.221, 2.624], [-0.871, 3.964, 4.239], [0.155, 2.873, 1.127], [0.45, 1.772, 0.233], [-0.475, -3.872, -5.723], [-0.901, -2.173, -1.827], [0.122, -3.548, -0.299], [1.753, -1.664, -2.971], [1.867, -0.044, -0.919], [-0.773, -0.46, 2.677], [-1.022, 1.734, 3.875], [0.434, 3.835, 0.629], [0.773, 1.958, -0.729]],
 "forces": [[1.996, -1.135, 6.246], [-2.757, -2.71, -13.271], [-1.014, 3.989, 6.341], [0.447, -3.258, -5.605], [2.171, -2.44, -4.239], [-1.049, 3.44, 7.606], [4.387, 4.519, -7.904], [-2.94, -3.983, 2.806], [1.98, -0.857, -2.995], [-3.607, 2.529, 12.181], [3.853, -3.826, -10.742], [-0.986, 2.568, -2.717], [-1.389, 0.237, 8.579], [0.606, -0.294, -2.564], [0.653, -0.073, -3.15], [3.194, -1.22, -5.268], [-2.362, 0.695, 4.67], [-0.013, 1.435, 2.295], [0.294, -0.928, -0.65], [0.085, 2.382, 4.182], [-1.201, -0.121, 0.853], [0.408, -0.731, -1.303], [0.541, 0.816, -2.728], [-3.327, -0.569, 7.979], [-0.561, -0.575, 1.136], [0.59, 0.113, -1.74]]}